**Tautomers (computed, gas phase, 298.15 K, ±1 to 4 kJ/mol)**

tautomer A: tautomer B, ΔH (A to B) (kJ/mol), ΔG (A to B) (kJ/mol)
- S=C1CCC1: SC1=CCC1, 18.4, 17.6
- O=C1N=C(NO)N=CC1S(=O)(=O)c1ccnc2ccccc12: O=S(=O)(c1cnc(NO)nc1O)c1ccnc2ccccc12, -72.5, -69.0
- O=S(=O)(c1cnc(=NO)[nH]c1O)c1ccnc2ccccc12: O=S(=O)(c1cnc(NO)nc1O)c1ccnc2ccccc12, -26.6, -26.5
- O=S(=O)(c1ccnc2ccccc12)C1C=NC(=NO)N=C1O: O=S(=O)(c1cnc(NO)nc1O)c1ccnc2ccccc12, -82.5, -83.6
- O=NC1N=CC(S(=O)(=O)c2ccnc3ccccc23)C(O)=N1: O=S(=O)(c1cnc(NO)nc1O)c1ccnc2ccccc12, -177.6, -173.1
- CC(O)=Nc1nc(N=Nc2ccnc(C(=O)OC(N)=O)n2)co1: CC(=O)Nc1nc(N=Nc2ccnc(C(=O)OC(N)=O)n2)co1, -4.7, -7.2
- C=C(O)N=c1[nH]c(N=Nc2ccnc(C(=O)OC(N)=O)n2)co1: CC(=O)Nc1nc(N=Nc2ccnc(C(=O)OC(N)=O)n2)co1, -105.4, -107.0
- CC(O)=Nc1nc(N=Nc2ccnc(C(=O)OC(=N)O)n2)co1: CC(=O)Nc1nc(N=Nc2ccnc(C(=O)OC(N)=O)n2)co1, -75.1, -78.1
- CC(=O)Nc1nc(N=Nc2ccnc(C(=O)OC(=N)O)n2)co1: CC(=O)Nc1nc(N=Nc2ccnc(C(=O)OC(N)=O)n2)co1, -78.2, -79.5
- CC(O)=C1CSC(F)OC1(O)NO: CC(=O)C1CSC(F)OC1(O)NO, -42.2, -41.0
- C=C(O)C1CSC(F)OC1(O)NO: CC(=O)C1CSC(F)OC1(O)NO, -55.1, -56.8